Proton affinities (calculated, gas phase, 298.15 K, from a machine-learned potential, ±0.02 eV)

N#CC1(C(N)=O)CC(NO)(SC2CCCC2)CCCC1C(=O)CO:

{"ion_formed": "N#CC1(C(N)=O)CC([NH2+]O)(SC2CCCC2)CCCC1C(=O)CO", "atom": "N", "proton_affinity_ev": 9.805}
{"ion_formed": "N#CC1(C(N)=[OH+])CC(NO)(SC2CCCC2)CCCC1C(=O)CO", "atom": "O", "proton_affinity_ev": 9.511}
{"ion_formed": "N#CC1(C(N)=O)CC(NO)([SH+]C2CCCC2)CCCC1C(=O)CO", "atom": "S", "proton_affinity_ev": 9.193}
{"ion_formed": "N#CC1(C(N)=O)CC(NO)(SC2CCCC2)CCCC1C(=O)C[OH2+]", "atom": "O", "proton_affinity_ev": 8.688}
{"ion_formed": "[NH+]#CC1(C(N)=O)CC(NO)(SC2CCCC2)CCCC1C(=O)CO", "atom": "N", "proton_affinity_ev": 8.660}

O=C(O)CNC(=O)NC[N+](=O)[O-]:

{"ion_formed": "O=C(O)CNC(=[OH+])NC[N+](=O)[O-]", "atom": "O", "proton_affinity_ev": 9.012}

CP(C)C1NC1[Si](C)(C)C:

{"ion_formed": "C[PH+](C)C1NC1[Si](C)(C)C", "atom": "P", "proton_affinity_ev": 10.051}
{"ion_formed": "CP(C)C1[NH2+]C1[Si](C)(C)C", "atom": "N", "proton_affinity_ev": 9.963}

C#CCCC(Br)CC=O:

{"ion_formed": "C#CCCC(Br)CC=[OH+]", "atom": "O", "proton_affinity_ev": 8.475}

BrC12CCCC1CCS2:

{"ion_formed": "BrC12CCCC1CC[SH+]2", "atom": "S", "proton_affinity_ev": 8.718}

C1CC2CCC2CNO1:

{"ion_formed": "C1CC2CCC2C[NH2+]O1", "atom": "N", "proton_affinity_ev": 9.450}
{"ion_formed": "C1CC2CCC2CN[OH+]1", "atom": "O", "proton_affinity_ev": 8.433}